## Tautomers (calculated, isolated molecules, 298.15 K, machine-learned potential, ±0.02 eV)

tautomer A: tautomer B | ΔH (A to B) (eV) | ΔG (A to B) (eV)
- O=C(NCO)NCCc1ccccc1: OCN=C(O)NCCc1ccccc1 | 0.705 | 0.715
- O=C(NCO)NCCc1ccccc1: OCNC(O)=NCCc1ccccc1 | 0.658 | 0.690
- Cc1c[nH]c([N+](=O)[O-])n1: Cc1cnc([N+](=O)[O-])[nH]1 | 0.010 | 0.011
- CN(C)CC(=O)N(C)CB(O)O: CN(C)C=C(O)N(C)CB(O)O | 0.925 | 0.921
- COC(=O)C1COC(C(C)=O)C1: COC(O)=C1COC(C(C)=O)C1 | 1.219 | 1.185
- COC(=O)C1COC(C(C)=O)C1: C=C(O)C1CC(C(=O)OC)CO1 | 0.499 | 0.508
- COC(=O)C1COC(C(C)=O)C1: COC(=O)C1COC(=C(C)O)C1 | 0.350 | 0.339
- COC(=O)C1COC(C(C)=O)C1: C=C(O)C1CC(=C(O)OC)CO1 | 1.666 | 1.650